**Proton affinities, calculated (isolated molecules, 298.15 K, ±0.02 eV)**

COC(=O)OCOc1ccccc1:

{"ion_formed": "COC(=[OH+])OCOc1ccccc1", "atom": "O", "proton_affinity_ev": 8.697}
{"ion_formed": "COC(=O)OC[OH+]c1ccccc1", "atom": "O", "proton_affinity_ev": 8.442}
{"ion_formed": "C[OH+]C(=O)OCOc1ccccc1", "atom": "O", "proton_affinity_ev": 7.690}

O=C(O)c1ccccc1F:

{"ion_formed": "OC(=[OH+])c1ccccc1F", "atom": "O", "proton_affinity_ev": 8.713}
{"ion_formed": "O=C([OH2+])c1ccccc1F", "atom": "O", "proton_affinity_ev": 7.742}

C#CCc1nccc(-c2ccco2)n1:

{"ion_formed": "C#CCc1nc(-c2ccco2)cc[nH+]1", "atom": "N", "proton_affinity_ev": 9.956}
{"ion_formed": "C#CCc1nccc(-c2ccco2)[nH+]1", "atom": "N", "proton_affinity_ev": 9.868}

CCc1ccncc1S(C)(=O)=O:

{"ion_formed": "CCc1cc[nH+]cc1S(C)(=O)=O", "atom": "N", "proton_affinity_ev": 9.536}
{"ion_formed": "CCc1ccncc1S(C)(=O)=[OH+]", "atom": "O", "proton_affinity_ev": 8.401}